# Geometry and vibrations (computed, isolated molecules, Å, at the energy minimum)

## N#C[C@](N)(O)CO, C3H6N2O2

Harmonic vibrations (cm^-1): 103, 180, 201, 263, 293, 352, 396, 436, 464, 522, 584, 656, 733, 867, 919, 1014, 1100, 1128, 1160, 1227, 1352, 1372, 1404, 1428, 1498, 1672, 2286, 3067, 3130, 3515, 3603, 3750, 3823
Zero-point energy: 266 kJ/mol
Entropy at 298.15 K (vibrations below 60 cm^-1 counted as 60): 352.7 J/(mol K)
Rotational constants (GHz): 3.065, 2.623, 1.939

13
N#C[C@](N)(O)CO C3H6N2O2
O -1.51 0.74 -1.09
N 0.78 -1.09 1.10
H 0.33 -0.15 -1.86
H 0.45 -2.01 0.85
O 0.86 -0.61 -1.20
H -1.54 -1.02 -0.09
N 1.39 2.23 0.55
C -1.11 -0.02 0.03
H -1.38 1.67 -0.89
H 1.78 -1.13 1.20
C 0.41 -0.18 0.06
C 1.00 1.16 0.36
H -1.46 0.41 0.97

## N#C[C@](N)(O)Cc1ccc(F)cc1, C9H9FN2O

Harmonic vibrations (cm^-1): 43, 66, 81, 144, 192, 200, 279, 301, 328, 362, 376, 415, 428, 434, 445, 504, 539, 588, 638, 645, 707, 750, 794, 836, 852, 864, 877, 903, 962, 982, 1011, 1035, 1084, 1118, 1140, 1180, 1220, 1235, 1271, 1319, 1322, 1338, 1365, 1402, 1451, 1480, 1555, 1642, 1660, 1670, 2289, 3058, 3121, 3183, 3194, 3218, 3220, 3508, 3597, 3770
Zero-point energy: 444 kJ/mol
Entropy at 298.15 K (vibrations below 60 cm^-1 counted as 60): 448.3 J/(mol K)
Rotational constants (GHz): 1.751, 0.457, 0.409

22
N#C[C@](N)(O)Cc1ccc(F)cc1 C9H9FN2O
F 4.12 0.93 1.27
O -1.96 1.16 0.30
C -0.95 -1.01 -0.15
H -0.09 -0.21 2.30
C 0.68 -0.13 1.55
C 2.68 0.07 -0.37
N -0.88 1.09 -2.90
N -3.17 -0.42 -0.91
H 2.15 0.68 2.92
H -1.07 1.45 0.53
H 1.24 -0.73 -1.73
C 2.91 0.46 0.93
H -1.46 -1.45 0.72
C 1.93 0.37 1.91
H -3.79 0.31 -1.25
C -1.87 0.12 -0.65
H -3.56 -0.77 -0.05
H 3.48 0.15 -1.10
C 0.41 -0.53 0.24
C -1.34 0.66 -1.92
H -0.90 -1.77 -0.93
C 1.43 -0.43 -0.71

## N#C[C@](N)(O)Cc1ccncc1, C8H9N3O

Harmonic vibrations (cm^-1): 42, 79, 90, 156, 193, 255, 284, 329, 336, 368, 389, 422, 445, 506, 568, 593, 658, 678, 719, 767, 827, 860, 877, 891, 905, 984, 1007, 1009, 1011, 1085, 1094, 1112, 1139, 1211, 1240, 1247, 1276, 1320, 1359, 1375, 1402, 1447, 1481, 1532, 1609, 1648, 1670, 2290, 3061, 3124, 3172, 3179, 3191, 3201, 3509, 3597, 3772
Zero-point energy: 434 kJ/mol
Entropy at 298.15 K (vibrations below 60 cm^-1 counted as 60): 429.4 J/(mol K)
Rotational constants (GHz): 1.856, 0.648, 0.553

21
N#C[C@](N)(O)Cc1ccncc1 C8H9N3O
C 0.25 0.29 0.73
O -0.67 0.37 -2.03
H -2.89 -0.87 -2.33
C -1.36 -0.44 -1.08
H -1.69 -0.59 1.02
H 2.95 -1.33 1.96
H 0.25 0.45 -1.76
H 0.35 2.37 0.15
C -0.82 -1.83 -1.16
N -2.75 -0.49 -1.40
H 0.57 -1.73 1.42
H -1.71 1.06 0.37
H 2.75 2.58 0.74
C 2.23 1.64 0.88
C 0.89 1.51 0.54
C 2.35 -0.53 1.55
C 1.01 -0.75 1.25
N 2.97 0.64 1.38
C -1.19 0.10 0.35
N -0.37 -2.89 -1.20
H -3.12 0.45 -1.40

## N#C[C@](N)(S)CCl, C3H5ClN2S

Harmonic vibrations (cm^-1): 101, 155, 159, 220, 249, 284, 322, 378, 408, 488, 574, 687, 753, 851, 870, 913, 960, 1099, 1172, 1264, 1290, 1330, 1470, 1646, 2279, 2696, 3107, 3183, 3494, 3592
Zero-point energy: 215 kJ/mol
Entropy at 298.15 K (vibrations below 60 cm^-1 counted as 60): 373.5 J/(mol K)
Rotational constants (GHz): 2.494, 1.281, 1.051

12
N#C[C@](N)(S)CCl C3H5ClN2S
C -0.22 -0.93 0.85
H -0.99 -0.56 1.52
Cl -0.93 -2.27 -0.09
H -0.24 1.90 1.47
H -0.64 1.50 -1.38
H 0.62 -1.32 1.41
C 1.32 -0.24 -0.94
H -1.34 0.01 -1.34
N 2.17 -0.58 -1.65
S 0.95 1.53 0.97
N -0.92 0.74 -0.77
C 0.22 0.21 -0.06

## N#C[C@](N)(S)COc1ccccc1, C9H10N2OS

Harmonic vibrations (cm^-1): 31, 44, 83, 122, 163, 180, 236, 242, 251, 261, 318, 387, 416, 425, 466, 495, 512, 561, 593, 622, 701, 722, 764, 824, 831, 876, 883, 900, 942, 978, 999, 1009, 1016, 1046, 1090, 1108, 1156, 1172, 1193, 1199, 1274, 1288, 1319, 1330, 1360, 1411, 1493, 1502, 1535, 1640, 1641, 1654, 2279, 2698, 3033, 3096, 3187, 3194, 3206, 3213, 3218, 3496, 3592
Zero-point energy: 463 kJ/mol
Entropy at 298.15 K (vibrations below 60 cm^-1 counted as 60): 466.7 J/(mol K)
Rotational constants (GHz): 1.631, 0.335, 0.310

23
N#C[C@](N)(S)COc1ccccc1 C9H10N2OS
H -1.07 0.45 -1.49
C -3.07 0.99 0.17
N -4.00 0.34 0.38
C -1.89 1.85 -0.07
C 0.91 -1.66 1.24
C -0.75 0.99 -0.60
O -0.40 0.10 0.44
H 2.15 -3.28 1.89
N -1.43 2.55 1.11
H 1.08 -0.19 -1.83
H -1.29 3.78 -1.20
C 2.62 -2.68 -0.12
C 0.61 -0.79 0.19
C 2.31 -1.81 -1.15
H -1.11 1.88 1.80
C 1.30 -0.86 -1.01
H 0.35 -1.59 2.16
H 2.85 -1.86 -2.09
H 3.41 -3.42 -0.24
H 0.09 1.65 -0.84
S -2.40 3.05 -1.34
H -2.19 3.09 1.51
C 1.92 -2.60 1.08

## N#C[C@](N)(S)Cc1ccc(C(F)(F)F)cc1, C10H9F3N2S

Harmonic vibrations (cm^-1): 5, 40, 43, 69, 114, 147, 160, 188, 205, 242, 250, 315, 319, 357, 376, 398, 412, 416, 432, 490, 511, 579, 585, 606, 629, 645, 694, 756, 774, 824, 843, 860, 871, 890, 915, 956, 982, 996, 1039, 1082, 1092, 1134, 1158, 1180, 1208, 1210, 1235, 1259, 1292, 1339, 1350, 1355, 1359, 1451, 1478, 1560, 1628, 1646, 1669, 2274, 2698, 3067, 3125, 3185, 3192, 3210, 3216, 3487, 3584
Zero-point energy: 464 kJ/mol
Entropy at 298.15 K (vibrations below 60 cm^-1 counted as 60): 519.5 J/(mol K)
Rotational constants (GHz): 1.282, 0.199, 0.189

25
N#C[C@](N)(S)Cc1ccc(C(F)(F)F)cc1 C10H9F3N2S
N -1.83 -3.00 -0.79
C 3.21 1.29 -1.85
H -1.15 -0.30 -1.92
H 0.04 -1.39 1.71
H -3.29 -0.72 3.02
C 1.88 1.03 -1.22
C 0.86 0.43 -1.95
F 4.07 0.28 -1.63
F 3.12 1.44 -3.17
N -0.86 -1.49 2.17
C -0.36 0.16 -1.35
H 1.02 0.20 -2.99
C -1.93 -1.29 1.22
C -0.57 0.47 -0.00
H 2.48 1.82 0.69
C 0.47 1.07 0.72
H -2.04 0.81 1.51
S -3.53 -1.61 2.04
F 3.79 2.40 -1.36
C -1.88 0.15 0.66
C -1.89 -2.25 0.09
H 0.31 1.32 1.76
C 1.69 1.35 0.12
H -0.91 -2.42 2.57
H -2.70 0.27 -0.03